# Electron affinities of radicals, computed (gas phase, 298.15 K, ±0.5 kcal/mol)

| radical | anion | electron affinity (kcal/mol) |
| --- | --- | --- |
| C=CC1CCN([S])C(=O)C1 | C=CC1CCN([S-])C(=O)C1 | 47.7 |
| C=CC1[CH]C(=O)N(SC)CC1 | C=CC1[CH-]C(=O)N(SC)CC1 | 41.0 |
| C=CC1[CH]C(=O)N(c2ccccc2)CC1 | C=CC1[CH-]C(=O)N(c2ccccc2)CC1 | 42.4 |
| C=CN1CC[C](C#N)CC1=O | C=CN1CC[C-](C#N)CC1=O | 42.8 |
| C=CN1CCC(C#N)[CH]C1=O | C=CN1CCC(C#N)[CH-]C1=O | 54.3 |
| C=CN1CC[C](C(=O)O)CC1=O | C=CN1CC[C-](C(=O)O)CC1=O | 47.9 |
| C=CN1CCC(C([O])=O)CC1=O | C=CN1CCC(C(=O)[O-])CC1=O | 89.2 |
| C=CN1CCC(C(=O)O)[CH]C1=O | C=CN1CCC(C(=O)O)[CH-]C1=O | 56.0 |
| C=CN1CC[C](C(=O)OC)CC1=O | C=CN1CC[C-](C(=O)OC)CC1=O | 45.0 |
| C=CN1CCC(C(=O)OC)[CH]C1=O | C=CN1CCC(C(=O)OC)[CH-]C1=O | 46.5 |